## Calculated geometry and vibrations (gas phase, Å, at the energy minimum)

### CC(C)(C)/C=C\[C@H](C=O)Oc1ccccc1, C14H18O2

34
CC(C)(C)/C=C\[C@H](C=O)Oc1ccccc1
C 0.7255 1.0052 -0.5016
C 1.6449 0.6975 0.4177
H 0.2991 0.3598 -3.6549
H -1.3093 -0.1986 0.6824
H 4.2306 -1.4928 0.7844
C -3.3566 0.2913 1.0912
H 1.2119 -0.6139 2.7825
H -3.3109 -0.1074 2.0949
H -5.4740 1.8295 -1.0489
C -4.5298 0.8627 0.6236
H 2.7498 -1.4860 2.7901
H 0.4823 2.0535 -0.6371
O 1.8558 -0.6010 -2.7944
H 4.2480 0.2736 0.7504
C -2.2717 0.7409 -1.0046
C 0.7855 -0.0525 -2.7549
C -2.2186 0.2267 0.2870
C 3.7170 -0.6114 0.3973
H -5.4039 0.9107 1.2561
C 2.2598 -0.6026 0.8747
H 2.0625 1.5536 0.9419
H 0.5235 -1.9044 0.6872
H -0.2048 -0.8738 -1.0688
C 2.2361 -0.6036 2.4074
O -1.2286 0.7223 -1.8876
H 1.6312 -1.9571 -0.7065
H 2.7352 0.2798 2.8071
H 3.7604 -0.6307 -0.6910
H 2.0672 -2.7363 0.8096
C 1.5691 -1.8679 0.3765
C -3.4474 1.3196 -1.4831
H -3.4597 1.7123 -2.4896
C -4.5674 1.3790 -0.6707
C -0.0128 0.1219 -1.4686

Vibrational wavenumbers, cm⁻¹: 27, 29, 36, 60, 72, 121, 145, 180, 219, 244, 254, 289, 293, 321, 346, 359, 362, 385, 405, 419, 449, 516, 530, 598, 613, 624, 692, 702, 737, 764, 766, 831, 838, 887, 900, 931, 948, 960, 966, 978, 997, 1010, 1015, 1044, 1046, 1053, 1078, 1087, 1105, 1118, 1171, 1196, 1236, 1246, 1261, 1275, 1291, 1324, 1338, 1343, 1360, 1390, 1398, 1401, 1421, 1443, 1487, 1492, 1492, 1500, 1511, 1517, 1532, 1535, 1638, 1651, 1702, 1788, 2961, 3024, 3025, 3029, 3085, 3096, 3100, 3104, 3108, 3117, 3121, 3128, 3154, 3184, 3191, 3205, 3212, 3221
Zero-point energy: 180.6 kcal/mol
Entropy at 298.15 K (vibrations below 60 cm^-1 counted as 60): 536.0 J/(mol K)
Rotational constants (GHz): 0.908, 0.305, 0.248

### CC(C)(C)/C=C/[C@H](C=O)c1ccccc1, C14H18O

33
CC(C)(C)/C=C/[C@H](C=O)c1ccccc1
O -0.5680 -3.2048 1.6146
H 3.0257 0.0462 2.0212
H 3.6963 0.3262 -1.6509
H 0.9994 -1.1302 1.8657
H 1.8962 2.5532 -0.5277
H -1.3944 -1.8608 -1.1202
C -2.0293 -0.9979 -0.9624
H 2.0156 0.5757 -2.1352
C -1.1203 -0.8603 1.3801
H 2.3201 2.3302 1.1726
H 4.2699 -0.0157 0.7727
C -2.0148 -0.3515 0.2754
C -3.6426 0.5860 -1.7963
H -4.2567 2.1040 -0.4091
H -4.2711 0.9486 -2.5971
C 2.5404 2.0001 0.1573
C -3.6345 1.2346 -0.5676
H 3.5764 2.2551 -0.0708
C -1.4035 -2.3356 1.6040
C 0.3486 -0.6016 1.1807
H 2.5358 -1.0052 -1.5428
C 3.2273 -0.2484 0.9909
H -2.4709 -2.5741 1.7628
H -2.8185 1.2725 1.4188
H 0.1839 0.7075 -0.4361
C 0.8598 0.2022 0.2495
H 3.0980 -1.3278 0.9111
C 2.6620 0.0700 -1.4165
H -2.8417 -1.0430 -2.9447
H -1.4445 -0.3774 2.3123
C 2.3197 0.4912 0.0162
C -2.8256 0.7645 0.4630
C -2.8386 -0.5334 -1.9915

Vibrational wavenumbers, cm⁻¹: 26, 33, 56, 61, 86, 111, 162, 214, 233, 236, 251, 286, 307, 330, 342, 350, 389, 411, 436, 450, 511, 556, 614, 627, 709, 714, 772, 778, 787, 849, 862, 923, 939, 946, 954, 962, 970, 989, 1006, 1008, 1014, 1020, 1050, 1051, 1061, 1086, 1104, 1174, 1201, 1209, 1221, 1245, 1273, 1302, 1313, 1329, 1345, 1348, 1368, 1396, 1402, 1417, 1427, 1486, 1488, 1491, 1494, 1509, 1510, 1526, 1533, 1632, 1652, 1717, 1776, 2927, 2986, 3023, 3025, 3031, 3099, 3102, 3106, 3108, 3110, 3112, 3126, 3171, 3173, 3181, 3187, 3197, 3208
Zero-point energy: 177.7 kcal/mol
Entropy at 298.15 K (vibrations below 60 cm^-1 counted as 60): 522.1 J/(mol K)
Rotational constants (GHz): 0.789, 0.386, 0.311

### CC(C)(C)/C=C\[C@H](C=O)c1ccncc1, C13H17NO

32
CC(C)(C)/C=C\[C@H](C=O)c1ccncc1
H 0.5976 1.8085 -0.6976
O -0.7602 -3.8589 -0.7225
H 3.3275 1.5676 1.8355
H 3.9718 0.6603 0.4636
C 3.2117 0.6579 1.2455
H 0.9888 1.5002 2.4080
H -0.2303 0.7108 1.4234
N -3.3812 1.3311 -1.5656
C -0.6290 -1.5756 0.0848
C 0.7692 -1.5324 -0.4644
H 0.9942 -2.3330 -1.1583
C -1.2808 -2.9333 -0.1568
H 3.3963 -0.1977 1.8959
H 2.6590 -0.8125 -0.7818
H -2.2802 1.2124 -3.2965
C -1.5712 -0.5374 -0.4920
H -0.6400 -0.4265 -2.4317
H 0.8799 -0.2590 2.4149
C -2.3660 0.8417 -2.2832
H -2.3132 -3.0118 0.2286
H 1.7142 2.7325 0.3186
H 2.3251 1.8273 -1.0703
H -0.6374 -1.4508 1.1701
H -4.3226 1.2846 0.2608
C 0.7932 0.6269 1.7844
C 1.8053 0.5919 0.6418
H -2.7784 -0.3523 1.2859
C -1.4474 -0.0824 -1.8013
C -3.4989 0.8818 -0.3146
C 1.5958 1.8146 -0.2594
C 1.7406 -0.6445 -0.2251
C -2.6331 -0.0419 0.2592

Vibrational wavenumbers, cm⁻¹: 21, 40, 50, 62, 115, 143, 168, 200, 235, 257, 275, 291, 305, 336, 359, 371, 383, 406, 420, 478, 555, 612, 625, 676, 733, 735, 758, 764, 816, 825, 885, 910, 934, 947, 958, 963, 980, 1005, 1009, 1016, 1028, 1052, 1062, 1090, 1098, 1114, 1203, 1227, 1241, 1246, 1248, 1270, 1280, 1295, 1340, 1368, 1398, 1401, 1412, 1424, 1442, 1452, 1487, 1491, 1497, 1510, 1516, 1528, 1530, 1608, 1641, 1701, 1784, 2932, 3024, 3027, 3032, 3056, 3100, 3101, 3107, 3109, 3110, 3119, 3126, 3169, 3171, 3175, 3185, 3204
Zero-point energy: 170.6 kcal/mol
Entropy at 298.15 K (vibrations below 60 cm^-1 counted as 60): 512.6 J/(mol K)
Rotational constants (GHz): 0.746, 0.463, 0.346

### CC(C)[C@H](C=O)/C=C\C#N, C8H11NO

21
CC(C)[C@H](C=O)/C=C\C#N
H 1.6091 0.4313 1.9490
H -1.3203 0.8049 1.4859
O 0.1709 2.8568 1.0148
C 1.3494 -0.4955 1.4373
H -3.2867 -0.1064 0.4257
C 0.6742 -1.5783 -0.7271
C 0.5968 2.1516 0.1345
H 2.1765 -1.1928 1.5624
C -2.3849 0.0660 -0.1425
C 1.0707 -0.2761 -0.0455
H 0.4790 -0.9236 1.9359
H -0.2381 -1.9829 -0.2875
N -2.4647 -0.5286 -2.6617
H 1.4612 -2.3214 -0.6034
H 1.5057 2.4367 -0.4264
C 0.0022 0.8251 -0.2790
C -2.4341 -0.2617 -1.5346
H -0.1697 0.8768 -1.3592
H 1.9876 0.0902 -0.5183
C -1.2832 0.5643 0.4322
H 0.4985 -1.4365 -1.7926

Vibrational wavenumbers, cm⁻¹: 42, 69, 74, 117, 167, 215, 238, 242, 264, 324, 344, 361, 432, 472, 600, 640, 718, 769, 802, 892, 931, 944, 975, 987, 1005, 1028, 1059, 1139, 1180, 1212, 1243, 1264, 1323, 1363, 1368, 1409, 1413, 1430, 1446, 1492, 1504, 1512, 1517, 1675, 1779, 2273, 2925, 3018, 3032, 3036, 3038, 3109, 3113, 3119, 3122, 3192, 3212
Zero-point energy: 108.9 kcal/mol
Entropy at 298.15 K (vibrations below 60 cm^-1 counted as 60): 435.4 J/(mol K)
Rotational constants (GHz): 1.686, 1.010, 0.766

### CC(C)[C@H](C=O)/C=C/C(=O)O, C8H12O3

23
CC(C)[C@H](C=O)/C=C/C(=O)O
H 1.3112 0.6675 -2.9363
H 1.7761 -2.1162 -0.7075
H -1.0861 2.7158 -0.9771
C -0.0564 0.8382 -1.2519
C 1.0573 -1.4513 -1.2192
C 0.0786 -0.9251 1.9470
H 0.1631 2.4043 0.2264
C 0.9278 1.4253 -2.2570
H -2.4917 -2.2097 3.2847
C 0.6200 -0.2427 -0.4041
O -0.4825 -1.6197 4.1390
H -1.2613 -1.1201 0.3528
O 0.6388 -1.7230 -2.3158
H 1.5190 0.1632 0.0728
H -0.8710 0.3603 -1.8010
C -0.8020 -1.4919 2.9836
H -1.3817 1.5620 0.3231
O -2.0157 -1.8598 2.5218
H 1.7700 1.8873 -1.7374
H 1.0476 -0.6107 2.3087
C -0.2771 -0.7909 0.6668
H 0.4436 2.1980 -2.8532
C -0.6275 1.9392 -0.3663

Vibrational wavenumbers, cm⁻¹: 36, 54, 76, 88, 135, 153, 184, 222, 245, 273, 297, 346, 385, 412, 445, 561, 583, 624, 683, 735, 837, 884, 906, 918, 935, 962, 976, 1010, 1037, 1119, 1152, 1170, 1200, 1212, 1239, 1290, 1322, 1329, 1352, 1389, 1396, 1407, 1418, 1427, 1494, 1501, 1512, 1521, 1687, 1778, 1802, 2929, 3022, 3029, 3031, 3051, 3101, 3107, 3119, 3135, 3169, 3200, 3781
Zero-point energy: 119.2 kcal/mol
Entropy at 298.15 K (vibrations below 60 cm^-1 counted as 60): 463.0 J/(mol K)
Rotational constants (GHz): 1.882, 0.531, 0.465

### CC(C)[C@H](C=O)/C=C/C(F)(F)F, C8H11F3O

23
CC(C)[C@H](C=O)/C=C/C(F)(F)F
C -1.1059 -0.0946 1.8537
C 0.6143 0.4376 -0.7130
H -0.7435 -2.7818 1.2855
C -0.8435 0.1171 -0.6551
C -1.2182 -0.8217 0.5212
C 1.1246 1.5980 -0.3137
C -1.3213 -0.5217 -1.9390
H -2.2671 -1.0977 0.3709
H -1.7465 0.7872 1.8805
F 3.0436 2.2053 0.8710
O -0.6094 -0.8557 -2.8524
H -2.4128 -0.6971 -1.9820
H -1.4001 -0.7523 2.6709
H 1.2724 -0.3283 -1.1012
H 0.5123 2.4065 0.0636
H -0.4193 -2.6113 -0.4397
F 3.3133 0.8734 -0.8018
F 2.8456 2.9501 -1.1368
C 2.5842 1.8954 -0.3520
C -0.3816 -2.0964 0.5206
H 0.6624 -1.8743 0.7430
H -1.4241 1.0370 -0.5279
H -0.0795 0.2252 2.0338

Vibrational wavenumbers, cm⁻¹: 24, 62, 63, 66, 104, 119, 207, 234, 248, 255, 296, 337, 343, 401, 416, 438, 529, 556, 608, 676, 719, 793, 861, 878, 906, 934, 974, 990, 1010, 1022, 1065, 1128, 1166, 1175, 1208, 1216, 1259, 1281, 1315, 1333, 1355, 1369, 1400, 1411, 1425, 1433, 1494, 1504, 1513, 1518, 1739, 1781, 2916, 3014, 3026, 3034, 3037, 3110, 3112, 3116, 3120, 3187, 3197
Zero-point energy: 113.0 kcal/mol
Entropy at 298.15 K (vibrations below 60 cm^-1 counted as 60): 480.0 J/(mol K)
Rotational constants (GHz): 1.323, 0.506, 0.429